## Calculated geometry and vibrations (gas phase, Å, at the energy minimum)

### C#Cn1nnc([C@](S)(CC)Oc2ccccc2N)n1, C12H13N5OS

32
C12H13N5OS
C -2.0011 3.7009 -4.0286
C -1.5913 3.3758 -2.9487
N -1.1275 3.0267 -1.7256
N -0.8784 3.9241 -0.7621
N -0.4363 3.2407 0.2466
C -0.4258 1.9354 -0.1344
C -0.0281 0.8068 0.7691
S -1.5085 0.2449 1.6791
C 0.9817 1.2519 1.8263
C 2.3083 1.6960 1.2294
O 0.5267 -0.1704 -0.1106
C 0.4159 -1.5070 0.2203
C 1.3056 -2.1234 1.0841
C 1.1955 -3.4877 1.3328
C 0.1987 -4.2189 0.6964
C -0.6790 -3.6004 -0.1857
C -0.5804 -2.2334 -0.4409
N -1.4777 -1.5595 -1.2685
N -0.8510 1.7669 -1.3727
H -2.3636 3.9891 -4.9836
H -2.1862 -0.1513 0.5902
H 1.1264 0.4093 2.5042
H 0.5313 2.0605 2.4020
H 2.7548 0.9022 0.6338
H 2.1801 2.5703 0.5932
H 3.0020 1.9631 2.0244
H 2.0840 -1.5332 1.5467
H 1.8847 -3.9723 2.0083
H 0.1057 -5.2798 0.8801
H -1.4509 -4.1764 -0.6797
H -1.1030 -0.7078 -1.6633
H -1.9126 -2.1434 -1.9631

Frequencies (harmonic, cm-1): 32, 39, 57, 79, 98, 106, 124, 151, 168, 186, 194, 213, 257, 287, 305, 329, 339, 371, 387, 416, 428, 438, 466, 484, 534, 560, 570, 595, 598, 623, 676, 680, 692, 698, 745, 759, 766, 776, 808, 858, 866, 877, 920, 947, 967, 984, 998, 1009, 1050, 1078, 1086, 1109, 1155, 1159, 1170, 1172, 1202, 1236, 1261, 1296, 1311, 1324, 1356, 1370, 1386, 1412, 1418, 1487, 1498, 1505, 1516, 1540, 1543, 1638, 1641, 1668, 2228, 2663, 3050, 3057, 3104, 3128, 3134, 3172, 3191, 3199, 3213, 3468, 3529, 3651
Zero-point energy: 633.0 kJ/mol
Entropy at 298.15 K (vibrations below 60 cm^-1 counted as 60): 567.6 J/(mol K)
Rotational constants (GHz): 0.635, 0.236, 0.199

### CC(C)[C@H]1C[C@@H](C)CCC1=O, C10H18O

29
C10H18O
C 0.5141 2.6170 -0.4941
C -0.0950 1.9751 0.7483
C -1.5439 2.4171 0.9224
C 0.0196 0.4477 0.7476
C -0.5226 -0.2380 -0.5145
C -0.4306 -1.7592 -0.4443
C -1.0165 -2.3991 -1.6939
C 1.0226 -2.1722 -0.2412
C 1.6203 -1.5354 1.0134
C 1.4372 -0.0340 1.0158
O 2.3600 0.7215 1.2329
H -0.0782 2.3962 -1.3836
H 0.5389 3.7007 -0.3800
H 1.5338 2.2740 -0.6581
H 0.4753 2.3241 1.6114
H -1.9866 1.9881 1.8222
H -2.1561 2.1200 0.0697
H -1.6038 3.5024 1.0038
H -0.5682 0.0637 1.5932
H -1.5589 0.0649 -0.6770
H 0.0454 0.1004 -1.3863
H -1.0056 -2.0974 0.4256
H -0.9683 -3.4866 -1.6406
H -2.0591 -2.1122 -1.8304
H -0.4631 -2.0819 -2.5795
H 1.6008 -1.8596 -1.1166
H 1.1043 -3.2588 -0.1806
H 2.6811 -1.7505 1.1201
H 1.1030 -1.9281 1.8943

Frequencies (harmonic, cm-1): 60, 90, 116, 168, 203, 218, 235, 248, 259, 289, 316, 363, 404, 424, 436, 478, 542, 590, 702, 756, 830, 833, 879, 926, 932, 940, 972, 981, 1003, 1029, 1039, 1070, 1090, 1123, 1160, 1163, 1188, 1207, 1222, 1259, 1282, 1287, 1324, 1336, 1340, 1359, 1380, 1388, 1396, 1403, 1408, 1416, 1423, 1475, 1490, 1495, 1503, 1505, 1507, 1509, 1515, 1519, 1766, 2980, 2999, 3018, 3024, 3028, 3028, 3030, 3035, 3051, 3073, 3077, 3100, 3103, 3104, 3108, 3111, 3118, 3128
Zero-point energy: 693.1 kJ/mol
Entropy at 298.15 K (vibrations below 60 cm^-1 counted as 60): 441.6 J/(mol K)
Rotational constants (GHz): 1.477, 0.846, 0.627